## Reaction energies (calculated, gas phase, 298.15 K, machine-learned potential, ±0.7 kcal/mol)

{"reaction": "C=CCOC(=O)CSC ⇌ C#CCOC(=O)CSC + hydrogen, [H][H]", "type": "reverse of the hydrogenation of the C#C bond to C=C", "delta_h_kcal_per_mol": 43.8, "gibbs_energy_of_reaction_kcal_per_mol": 34.6}
{"reaction": "C#CC(Cl)OC(=O)CSC + hydrogen chloride, Cl ⇌ C#CCOC(=O)CSC + chlorine, ClCl", "type": "reverse of the chlorination of a saturated carbon", "delta_h_kcal_per_mol": 26.6, "gibbs_energy_of_reaction_kcal_per_mol": 25.8}
{"reaction": "ClC1OCCc2nnsc21 + hydrogen chloride, Cl ⇌ C1Cc2nnsc2CO1 + chlorine, ClCl", "type": "reverse of the chlorination of a saturated carbon", "delta_h_kcal_per_mol": 31.9, "gibbs_energy_of_reaction_kcal_per_mol": 31.4}
{"reaction": "ClC1COCc2snnc21 + hydrogen chloride, Cl ⇌ C1Cc2nnsc2CO1 + chlorine, ClCl", "type": "reverse of the chlorination of a saturated carbon", "delta_h_kcal_per_mol": 27.2, "gibbs_energy_of_reaction_kcal_per_mol": 26.7}
{"reaction": "ethane, CC + CC(=O)c1ccc(C=O)cc1 ⇌ CC(=O)c1ccc(C(C)=O)cc1 + methane, C", "type": "reverse of the exchange of groups with methane", "delta_h_kcal_per_mol": -9.0, "gibbs_energy_of_reaction_kcal_per_mol": -7.8}
{"reaction": "CC(=O)c1ccc(C(=O)CCl)cc1 + hydrogen chloride, Cl ⇌ CC(=O)c1ccc(C(C)=O)cc1 + chlorine, ClCl", "type": "reverse of the chlorination of a saturated carbon", "delta_h_kcal_per_mol": 23.8, "gibbs_energy_of_reaction_kcal_per_mol": 23.5}
{"reaction": "acetylene, C#C + CC1CN(C)CCO1 ⇌ C#CC1CN(C)CCO1 + methane, C", "type": "reverse of the exchange of groups with methane", "delta_h_kcal_per_mol": -2.4, "gibbs_energy_of_reaction_kcal_per_mol": -2.5}
{"reaction": "C#CC1CN(CCl)CCO1 + hydrogen chloride, Cl ⇌ C#CC1CN(C)CCO1 + chlorine, ClCl", "type": "reverse of the chlorination of a saturated carbon", "delta_h_kcal_per_mol": 33.4, "gibbs_energy_of_reaction_kcal_per_mol": 33.0}
{"reaction": "CC(CCl)CC(=O)c1cccc(C(C)(C)C)c1 + hydrogen chloride, Cl ⇌ CC(C)CC(=O)c1cccc(C(C)(C)C)c1 + chlorine, ClCl", "type": "reverse of the chlorination of a saturated carbon", "delta_h_kcal_per_mol": 29.0, "gibbs_energy_of_reaction_kcal_per_mol": 28.0}
{"reaction": "CC(C)CC=O + Cc1cccc(C(C)(C)C)c1 ⇌ CC(C)CC(=O)c1cccc(C(C)(C)C)c1 + methane, C", "type": "reverse of the exchange of groups with methane", "delta_h_kcal_per_mol": -10.7, "gibbs_energy_of_reaction_kcal_per_mol": -7.2}
{"reaction": "NC(=O)C(N)C(F)(F)F + benzoic acid, O=C(O)c1ccccc1 ⇌ NC(=O)C(NC(=O)c1ccccc1)C(F)(F)F + water, O", "type": "reverse of the hydrolysis of the C(=O)-N bond", "delta_h_kcal_per_mol": -4.6, "gibbs_energy_of_reaction_kcal_per_mol": -2.6}
{"reaction": "NC(=O)C(NC(=O)c1ccc([N+](=O)[O-])cc1)C(F)(F)F + water, O ⇌ NC(=O)C(NC(=O)c1ccccc1)C(F)(F)F + nitric acid, O[N+](=O)[O-]", "type": "reverse of the nitration of the aromatic ring with nitric acid", "delta_h_kcal_per_mol": 29.2, "gibbs_energy_of_reaction_kcal_per_mol": 27.6}
{"reaction": "NC(C(=O)O)c1ccc([N+](=O)[O-])c(Cl)c1 + hydrogen chloride, Cl ⇌ NC(C(=O)O)c1ccc([N+](=O)[O-])cc1 + chlorine, ClCl", "type": "reverse of the chlorination of the aromatic ring", "delta_h_kcal_per_mol": 22.2, "gibbs_energy_of_reaction_kcal_per_mol": 21.5}
{"reaction": "NCc1ccc([N+](=O)[O-])cc1 + carbon dioxide, O=C=O ⇌ NC(C(=O)O)c1ccc([N+](=O)[O-])cc1", "type": "reverse of the loss of carbon dioxide", "delta_h_kcal_per_mol": 6.8, "gibbs_energy_of_reaction_kcal_per_mol": 17.8}
{"reaction": "O=C(O)C1COCCCN1 + water, O ⇌ O=CC1COCCCN1 + hydrogen peroxide, OO", "type": "reverse of the oxidation of the C(=O)-H group with hydrogen peroxide", "delta_h_kcal_per_mol": 88.8, "gibbs_energy_of_reaction_kcal_per_mol": 87.1}
{"reaction": "formaldehyde, C=O + CC1COCCCN1 ⇌ O=CC1COCCCN1 + methane, C", "type": "reverse of the exchange of groups with methane", "delta_h_kcal_per_mol": -9.6, "gibbs_energy_of_reaction_kcal_per_mol": -8.3}